**Conformers (calculated, isolated molecules, atoms numbered as in the SMILES, hydrogens last, ±0.4 kJ/mol)**

**CN(C)CNCC=O**

conformer: shape | ΔE (kJ/mol)
1: C1-N2-C4-N5 171°; N2-C4-N5-C6 -54°; C4-N5-C6-C7 145°; N5-C6-C7-O8 -11° | 0.00
2: C1-N2-C4-N5 161°; N2-C4-N5-C6 -53°; C4-N5-C6-C7 90°; N5-C6-C7-O8 22° | 0.23
3: C1-N2-C4-N5 68°; N2-C4-N5-C6 72°; C4-N5-C6-C7 77°; N5-C6-C7-O8 5° | 0.60
4: C1-N2-C4-N5 66°; N2-C4-N5-C6 70°; C4-N5-C6-C7 153°; N5-C6-C7-O8 -10° | 2.22
5: C1-N2-C4-N5 170°; N2-C4-N5-C6 178°; C4-N5-C6-C7 160°; N5-C6-C7-O8 -12° | 7.55

**CN(C)CNCF**

1: C1-N2-C4-N5 -168°; N2-C4-N5-C6 75°; C4-N5-C6-F7 65° | 0.00
2: C1-N2-C4-N5 69°; N2-C4-N5-C6 -169°; C4-N5-C6-F7 -62° | 0.16
3: C1-N2-C4-N5 61°; N2-C4-N5-C6 -151°; C4-N5-C6-F7 -64° | 4.24
4: C1-N2-C4-N5 -64°; N2-C4-N5-C6 -56°; C4-N5-C6-F7 79° | 7.36

**CN(C)CNCN(C)C**

1: C1-N2-C4-N5 170°; N2-C4-N5-C6 175°; C4-N5-C6-N7 -77°; N5-C6-N7-C8 172° | 0.00
2: C1-N2-C4-N5 170°; N2-C4-N5-C6 177°; C4-N5-C6-N7 -179°; N5-C6-N7-C8 67° | 1.56
3: C1-N2-C4-N5 169°; N2-C4-N5-C6 -77°; C4-N5-C6-N7 156°; N5-C6-N7-C8 -62° | 1.90
4: C1-N2-C4-N5 68°; N2-C4-N5-C6 -180°; C4-N5-C6-N7 168°; N5-C6-N7-C8 -63° | 4.88

**CN(C)CNCS**

1: C1-N2-C4-N5 170°; N2-C4-N5-C6 -62°; C4-N5-C6-S7 82°; N5-C6-S7-H19 -63° | 0.00
2: C1-N2-C4-N5 -168°; N2-C4-N5-C6 -174°; C4-N5-C6-S7 -63°; N5-C6-S7-H19 77° | 2.04
3: C1-N2-C4-N5 -167°; N2-C4-N5-C6 -176°; C4-N5-C6-S7 -61°; N5-C6-S7-H19 -75° | 2.60
4: C1-N2-C4-N5 -62°; N2-C4-N5-C6 165°; C4-N5-C6-S7 65°; N5-C6-S7-H19 -73° | 6.48
5: C1-N2-C4-N5 -68°; N2-C4-N5-C6 -74°; C4-N5-C6-S7 -173°; N5-C6-S7-H19 -63° | 7.37

**CN(C)CNCS(C)(=O)=O**

1: C1-N2-C4-N5 -70°; N2-C4-N5-C6 -66°; C4-N5-C6-S7 93°; N5-C6-S7-C8 -92° | 0.00
2: C1-N2-C4-N5 -67°; N2-C4-N5-C6 -53°; C4-N5-C6-S7 -179°; N5-C6-S7-C8 63° | 0.96
3: C1-N2-C4-N5 -70°; N2-C4-N5-C6 179°; C4-N5-C6-S7 -179°; N5-C6-S7-C8 64° | 7.13
4: C1-N2-C4-N5 -167°; N2-C4-N5-C6 -169°; C4-N5-C6-S7 -67°; N5-C6-S7-C8 -165° | 7.67

**CNCBr**

1: C1-N2-C3-Br4 63° | 0.00
2: C1-N2-C3-Br4 -83° | 23.95
3: C1-N2-C3-Br4 -177° | 28.79